# Tautomeric equilibria, computed (isolated molecules, 298.15 K, ±1.5 kJ/mol)

{"tautomer_a": "COCN=C(O)CBr", "tautomer_b": "COCNC(=O)CBr", "delta_h_a_to_b_kj_per_mol": -54, "delta_g_a_to_b_kj_per_mol": -56}
{"tautomer_a": "COCNC(O)=CBr", "tautomer_b": "COCNC(=O)CBr", "delta_h_a_to_b_kj_per_mol": -95, "delta_g_a_to_b_kj_per_mol": -94}
{"tautomer_a": "O=c1[nH]c(Cl)cs1", "tautomer_b": "Oc1nc(Cl)cs1", "delta_h_a_to_b_kj_per_mol": 26, "delta_g_a_to_b_kj_per_mol": 27}